Computed positions (Å), relaxed molecules. Atoms in no particular order

atom x y z
C1 1.918 2.540 -1.459
H2 1.544 1.072 -2.891
C3 -1.291 -1.479 0.197
H4 -1.415 -2.175 -0.630
H5 -0.611 0.268 -1.852
H6 0.357 2.368 -2.818
H7 0.537 -1.435 2.709
C8 0.592 0.337 -0.014
H9 1.587 0.648 0.286
H10 -0.614 -0.121 2.366
C11 -1.372 -2.036 1.636
C12 0.109 0.864 -1.305
C13 0.979 1.709 -2.211
H14 -1.051 -3.077 1.678
C15 -0.224 -1.078 2.021
H16 0.870 -1.753 0.260
N17 -0.425 1.408 -0.053
H18 0.020 2.297 0.153
C19 0.137 -0.986 0.520
H20 -2.317 -1.934 2.164
N21 2.631 3.192 -0.823
H22 -1.960 -0.629 0.070

SMILES: N#CC[C@@H]1N[C@H]1C1CCC1

---

atom x y z
H1 -0.220 2.047 1.636
O2 1.804 -1.406 -1.050
H3 0.215 1.364 3.220
H4 -0.627 -1.365 0.251
C5 -0.486 -0.356 0.612
H6 1.880 -1.833 -3.307
C7 -0.523 1.354 2.417
H8 -1.074 -0.784 2.549
C9 -0.726 -0.015 1.876
H10 -0.954 -0.354 -1.916
C11 -0.001 0.098 -1.623
O12 -0.020 0.547 -0.298
F13 -1.716 1.825 2.967
O14 1.177 -1.179 -3.198
H15 0.165 0.966 -2.257
C16 1.103 -0.907 -1.881

SMILES: O=C(O)CO/C=C\CF

---

atom x y z
C1 -2.089 -0.623 -1.400
H2 3.820 0.031 2.613
C3 1.045 0.681 1.143
C4 2.330 0.312 1.105
C5 -0.887 -1.318 -1.425
C6 -2.289 0.466 -0.570
H7 -3.239 0.977 -0.578
C8 3.376 0.839 2.031
H9 0.741 1.421 1.875
H10 2.659 -0.406 0.362
H11 1.069 -1.452 -0.599
C12 0.139 -0.903 -0.594
H13 -0.777 -2.167 -2.080
N14 -3.179 -1.061 -2.275
C15 -1.249 0.867 0.257
H16 -1.389 1.716 0.911
O17 -4.217 -0.414 -2.256
H18 2.958 1.570 2.721
C19 -0.020 0.200 0.256
O20 -2.987 -2.047 -2.972
H21 4.184 1.313 1.474

SMILES: C/C=C/c1ccc([N+](=O)[O-])cc1

---

atom x y z
H1 -2.043 -1.596 -3.179
C2 -0.246 -2.464 -1.502
H3 0.309 -1.221 0.875
H4 0.505 -0.455 3.176
H5 -1.755 1.458 2.468
C6 -1.444 0.744 1.703
C7 -1.334 -0.835 -2.859
N8 -0.866 -1.149 -1.518
H9 0.109 -2.712 -0.505
H10 -1.839 0.128 -2.858
H11 1.874 0.528 2.642
H12 0.133 2.965 1.773
C13 1.880 -0.066 -0.152
H14 -0.516 -0.805 -3.594
C15 0.795 0.524 2.792
H16 -0.993 -3.202 -1.787
N17 1.372 -0.030 -1.424
C18 0.441 2.237 1.021
O19 3.000 0.050 0.277
H20 0.543 1.271 3.547
H21 1.816 0.270 -2.277
C22 -0.048 -0.097 -0.992
H23 1.519 2.330 0.885
H24 -0.570 0.843 -1.169
H25 -0.052 2.506 0.086
C26 0.065 0.830 1.485
H27 0.600 -2.538 -2.196
H28 -1.734 -0.254 2.033
C29 0.478 -0.228 0.459
H30 -1.995 0.967 0.788

SMILES: CN(C)[C@@H]1NC(=O)[C@H]1C(C)(C)C

---

atom x y z
N1 -0.273 -0.481 -0.521
H2 -1.390 -2.654 -1.237
O3 -0.343 1.099 1.136
C4 0.350 0.720 -0.103
C5 0.113 -1.695 0.006
C6 0.202 1.820 -1.123
H7 0.635 2.742 -0.742
H8 0.718 1.541 -2.038
H9 -0.852 1.990 -1.343
C10 -0.749 -2.867 -0.385
H11 -0.106 -3.711 -0.611
O12 -0.171 2.191 2.999
H13 -1.153 -0.420 -1.003
O14 1.514 2.239 1.627
N15 0.409 1.913 1.988
H16 -1.370 -3.134 0.468
O17 1.080 -1.797 0.728
H18 1.381 0.505 0.153

SMILES: CC(=O)N[C@@H](C)O[N+](=O)[O-]

---

atom x y z
C1 -1.537 -0.537 -0.148
C2 1.510 1.477 -1.043
H3 -2.109 -0.016 -0.906
C4 0.480 -1.649 0.532
H5 -1.757 -1.553 3.077
H6 2.287 0.787 -0.711
C7 -0.059 -1.855 1.799
C8 0.338 -0.695 -1.807
O9 -0.096 1.432 -2.792
H10 -0.322 -1.028 -2.605
H11 1.301 -1.198 -1.909
H12 1.639 3.229 1.044
C13 -2.078 -0.741 1.115
H14 1.478 -2.003 0.308
H15 -3.074 -0.384 1.337
C16 -1.337 -1.398 2.093
Si17 0.696 2.240 0.483
H18 0.408 1.222 1.509
C19 0.537 0.803 -1.973
C20 -0.251 -0.987 -0.451
H21 1.970 2.302 -1.588
H22 0.520 -2.368 2.553
H23 -0.549 2.921 0.085

SMILES: O=C(C[SiH3])Cc1ccccc1